## Vibrations (computed, gas phase, harmonic)

### C=CC/C=C(/c1ccc(Cl)cc1)C1CC1, C14H15Cl

Harmonic vibrations (cm^-1): 40, 50, 59, 67, 82, 123, 144, 178, 208, 272, 287, 317, 337, 357, 417, 432, 497, 501, 542, 592, 624, 640, 682, 730, 748, 800, 828, 839, 841, 880, 889, 926, 934, 941, 965, 977, 982, 993, 1024, 1033, 1061, 1067, 1087, 1113, 1122, 1125, 1134, 1146, 1200, 1205, 1222, 1232, 1291, 1300, 1324, 1327, 1334, 1364, 1413, 1439, 1449, 1474, 1479, 1515, 1530, 1610, 1642, 1688, 1691, 3026, 3079, 3134, 3140, 3144, 3146, 3149, 3155, 3188, 3193, 3211, 3212, 3227, 3239, 3240
Zero-point energy: 651 kJ/mol
Entropy at 298.15 K (vibrations below 60 cm^-1 counted as 60): 510.7 J/(mol K)
Rotational constants (GHz): 1.121, 0.249, 0.219

### C=CC/C=C(\c1ccc(Cl)cc1)C1CC1, C14H15Cl

Harmonic vibrations (cm^-1): 48, 58, 64, 67, 92, 129, 141, 184, 219, 233, 296, 329, 344, 361, 420, 436, 486, 543, 551, 596, 620, 645, 663, 737, 761, 792, 837, 845, 853, 870, 884, 906, 936, 940, 958, 974, 995, 1022, 1026, 1035, 1050, 1067, 1084, 1107, 1121, 1125, 1138, 1162, 1200, 1206, 1211, 1230, 1271, 1300, 1324, 1329, 1346, 1381, 1419, 1432, 1449, 1471, 1482, 1514, 1531, 1608, 1642, 1688, 1700, 3020, 3065, 3140, 3143, 3149, 3155, 3157, 3163, 3188, 3197, 3210, 3213, 3231, 3238, 3248
Zero-point energy: 652 kJ/mol
Entropy at 298.15 K (vibrations below 60 cm^-1 counted as 60): 508.8 J/(mol K)
Rotational constants (GHz): 0.737, 0.318, 0.236

### C[C@H](CCc1nccnn1)O[C@@H]1[C@H]2N[C@H]2C[C@]1(C)Cc1nnn[nH]1, C15H22N8O

Harmonic vibrations (cm^-1): 14, 21, 48, 51, 65, 76, 80, 84, 110, 148, 180, 182, 199, 219, 240, 248, 257, 284, 303, 328, 344, 367, 374, 387, 394, 417, 431, 473, 502, 535, 569, 633, 636, 654, 675, 711, 724, 766, 776, 787, 817, 818, 834, 844, 861, 876, 898, 907, 913, 919, 952, 964, 968, 983, 997, 1003, 1005, 1010, 1031, 1038, 1060, 1071, 1077, 1085, 1096, 1105, 1110, 1113, 1126, 1131, 1136, 1167, 1172, 1181, 1196, 1202, 1231, 1242, 1260, 1264, 1275, 1291, 1302, 1325, 1334, 1349, 1352, 1361, 1368, 1369, 1393, 1396, 1412, 1414, 1416, 1423, 1446, 1454, 1465, 1475, 1482, 1488, 1492, 1498, 1498, 1505, 1522, 1574, 1588, 1598, 3019, 3021, 3035, 3036, 3040, 3051, 3067, 3067, 3094, 3101, 3105, 3114, 3118, 3123, 3142, 3154, 3177, 3182, 3194, 3206, 3512, 3618
Zero-point energy: 1005 kJ/mol
Entropy at 298.15 K (vibrations below 60 cm^-1 counted as 60): 636.9 J/(mol K)
Rotational constants (GHz): 0.377, 0.190, 0.162